## Enthalpies of isomers of C8H5Cl, calculated (gas phase, 298.15 K, from a machine-learned potential, ±0.018 eV)

isomer: relative enthalpy (eV)
- C#Cc1ccc(Cl)cc1: 0.000
- C#Cc1cccc(Cl)c1: 0.010
- C#Cc1ccccc1Cl: 0.041
- ClC#Cc1ccccc1: 0.320